# Reaction enthalpies from bond strengths (computed, isolated molecules, 298.15 K, bond dissociation enthalpies in kJ/mol, ±3 kJ/mol)

CC(C)(C)c1ccc2nc(C3CC3)[nH]c2c1 + [H][H] → CC(C)C + c1ccc2[nH]c(C3CC3)nc2c1: ΔH -24.7 kJ/mol
  broken: C-C in CC(C)(C)c1ccc2nc(C3CC3)[nH]c2c1 411.8, H-H in [H][H] 435.4
  formed: C-H in CC(C)C 404.9, C-H in c1ccc2[nH]c(C3CC3)nc2c1 467.0

CCc1ccnc(Cc2ccccc2)c1 + BrBr → BrCCc1ccnc(Cc2ccccc2)c1 + Br: ΔH -43.8 kJ/mol
  broken: C-H in CCc1ccnc(Cc2ccccc2)c1 426.8, Br-Br in BrBr 192.5
  formed: C-Br in BrCCc1ccnc(Cc2ccccc2)c1 298.4, H-Br in Br 364.7

C#Cc1cccc(C(=O)NCC)c1 + C → C#Cc1cccc(C)c1 + CCNC=O: ΔH 34.3 kJ/mol
  broken: C-C in C#Cc1cccc(C(=O)NCC)c1 423.1, C-H in C 438.0
  formed: C-C in C#Cc1cccc(C)c1 432.9, C-H in CCNC=O 393.9